## Isomers of C7H13NO, calculated (gas phase, 298.15 K, machine-learned potential, ±0.19 kcal/mol)

isomer: enthalpy above the lowest of these (kcal/mol)
C/N=C(/CO)CC1CC1: 0.0
C/N=C(\CO)CC1CC1: 5.3